**Electron affinities of radicals, computed (isolated molecules, 298.15 K, ±0.02 eV)**

| radical | anion | electron affinity (eV) |
| --- | --- | --- |
| [O]CC1CCC(C2CC2)CC1 | [O-]CC1CCC(C2CC2)CC1 | 1.878 |
| [O]C1CCCCC1 | [O-]C1CCCCC1 | 1.923 |
| [O]CCC1CCC(C2CO2)CC1 | [O-]CCC1CCC(C2CO2)CC1 | 2.003 |
| [O]CC1CCC(S)CC1 | [O-]CC1CCC(S)CC1 | 2.091 |
| [O]CC1CCC(Cl)CC1 | [O-]CC1CCC(Cl)CC1 | 2.147 |
| [O]CC1CCC(Br)CC1 | [O-]CC1CCC(Br)CC1 | 2.154 |
| OCC1CCC([S])CC1 | OCC1CCC([S-])CC1 | 2.219 |